Bond lengths and angles, calculated (isolated molecules, atoms numbered as in the SMILES, hydrogens last):

**NC(=O)c1cnc(F)cn1**

| bond | length (Å) |
| --- | --- |
| N1-C2 | 1.348 |
| C2=O3 | 1.217 |
| C2-C4 | 1.500 |
| C4:C5 | 1.388 |
| C5:N6 | 1.339 |
| N6:C7 | 1.305 |
| C7-F8 | 1.327 |
| C7:C9 | 1.394 |
| C9:N10 | 1.325 |
| N10:C4 | 1.339 |

| angle | value (degrees) |
| --- | --- |
| N1-C2-O3 | 124.7 |
| N1-C2-C4 | 114.3 |
| O3-C2-C4 | 121.0 |
| C2-C4-C5 | 119.5 |
| C2-C4-N10 | 118.7 |
| C5-C4-N10 | 121.8 |
| C4-C5-N6 | 121.5 |
| C5-N6-C7 | 115.4 |
| N6-C7-F8 | 117.0 |
| N6-C7-C9 | 124.6 |
| F8-C7-C9 | 118.4 |
| C7-C9-N10 | 119.8 |
| C9-N10-C4 | 117.0 |

**c1ncc2c(n1)OCSC2**

| bond | length (Å) |
| --- | --- |
| C1:N2 | 1.331 |
| N2:C3 | 1.334 |
| C3:C4 | 1.387 |
| C4:C5 | 1.403 |
| C5:N6 | 1.325 |
| C5-O7 | 1.346 |
| O7-C8 | 1.419 |
| C8-S9 | 1.793 |
| S9-C10 | 1.805 |
| N6:C1 | 1.329 |
| C10-C4 | 1.502 |

| angle | value (degrees) |
| --- | --- |
| N2-C1-N6 | 127.2 |
| C1-N2-C3 | 114.7 |
| N2-C3-C4 | 124.2 |
| C3-C4-C5 | 114.8 |
| C3-C4-C10 | 121.0 |
| C5-C4-C10 | 124.2 |
| C4-C5-N6 | 122.3 |
| C4-C5-O7 | 124.3 |
| N6-C5-O7 | 113.4 |
| C5-N6-C1 | 116.7 |
| C5-O7-C8 | 117.3 |
| O7-C8-S9 | 113.9 |
| C8-S9-C10 | 92.8 |
| S9-C10-C4 | 110.4 |

**CO[C@@](O)(CC(C)C)C(F)F**

| bond | length (Å) |
| --- | --- |
| C1-O2 | 1.419 |
| O2-C3 | 1.407 |
| C3-O4 | 1.398 |
| C3-C5 | 1.524 |
| C5-C6 | 1.531 |
| C6-C7 | 1.525 |
| C6-C8 | 1.525 |
| C3-C9 | 1.532 |
| C9-F10 | 1.353 |
| C9-F11 | 1.360 |

| angle | value (degrees) |
| --- | --- |
| C1-O2-C3 | 115.3 |
| O2-C3-O4 | 111.6 |
| O2-C3-C5 | 115.2 |
| O2-C3-C9 | 102.1 |
| O4-C3-C5 | 106.2 |
| O4-C3-C9 | 109.8 |
| C5-C3-C9 | 112.1 |
| C3-C5-C6 | 117.4 |
| C5-C6-C7 | 113.7 |
| C5-C6-C8 | 108.6 |
| C7-C6-C8 | 109.8 |
| C3-C9-F10 | 110.5 |
| C3-C9-F11 | 108.9 |
| F10-C9-F11 | 107.0 |

**N#C[C@@](O)(CC1CC1)[N+](=O)[O-]**

| bond | length (Å) |
| --- | --- |
| N1#C2 | 1.156 |
| C2-C3 | 1.481 |
| C3-O4 | 1.371 |
| C3-C5 | 1.522 |
| C5-C6 | 1.503 |
| C6-C7 | 1.501 |
| C7-C8 | 1.502 |
| C3-N9 | 1.554 |
| N9=O10 | 1.219 |
| N9-O11 | 1.211 |
| C8-C6 | 1.506 |

| angle | value (degrees) |
| --- | --- |
| N1-C2-C3 | 178.0 |
| C2-C3-O4 | 112.3 |
| C2-C3-C5 | 111.3 |
| C2-C3-N9 | 104.4 |
| O4-C3-C5 | 110.7 |
| O4-C3-N9 | 108.8 |
| C5-C3-N9 | 109.2 |
| C3-C5-C6 | 112.4 |
| C5-C6-C7 | 118.3 |
| C5-C6-C8 | 120.1 |
| C7-C6-C8 | 59.9 |
| C6-C7-C8 | 60.2 |
| C7-C8-C6 | 59.9 |
| C3-N9-O10 | 116.3 |

**CCCNC(=O)CC**

| bond | length (Å) |
| --- | --- |
| C1-C2 | 1.521 |
| C2-C3 | 1.522 |
| C3-N4 | 1.449 |
| N4-C5 | 1.358 |
| C5=O6 | 1.220 |
| C5-C7 | 1.515 |
| C7-C8 | 1.521 |

| angle | value (degrees) |
| --- | --- |
| C1-C2-C3 | 111.5 |
| C2-C3-N4 | 113.0 |
| C3-N4-C5 | 121.4 |
| N4-C5-O6 | 122.1 |
| N4-C5-C7 | 115.6 |
| O6-C5-C7 | 122.2 |
| C5-C7-C8 | 111.4 |

**CP(C)/C=C\O**

| bond | length (Å) |
| --- | --- |
| C1-P2 | 1.834 |
| P2-C3 | 1.834 |
| P2-C4 | 1.802 |
| C4=C5 | 1.341 |
| C5-O6 | 1.350 |

| angle | value (degrees) |
| --- | --- |
| C1-P2-C3 | 99.5 |
| C1-P2-C4 | 100.7 |
| C3-P2-C4 | 100.7 |
| P2-C4-C5 | 120.9 |
| C4-C5-O6 | 126.1 |